## Geometry (computed, gas phase, Å, at the energy minimum)

### C=CO[C@H](/C=C\C(F)(F)F)c1ccco1, C10H9F3O2

24
C=CO[C@H](/C=C\C(F)(F)F)c1ccco1
C -1.2971 -2.7712 0.7280
C -1.0338 -2.5691 -0.5631
O -0.4380 -1.4955 -1.1458
C -0.0332 -0.4411 -0.2734
C -1.2515 0.3355 0.1611
C -1.4857 0.9179 1.3342
C -0.5836 0.8917 2.5239
F -0.8865 -0.1250 3.3493
F -0.7091 2.0171 3.2338
F 0.7109 0.7615 2.2121
C 0.9044 0.4259 -1.0308
C 2.2315 0.6707 -0.9046
C 2.5598 1.6191 -1.9255
C 1.4040 1.8720 -2.5851
O 0.3789 1.1573 -2.0516
H -1.0791 -2.0643 1.5116
H -1.7651 -3.7021 1.0052
H -1.2835 -3.3008 -1.3174
H 0.5093 -0.8599 0.5735
H -2.0048 0.4262 -0.6117
H -2.4104 1.4496 1.5053
H 2.8887 0.2330 -0.1744
H 3.5221 2.0483 -2.1384
H 1.1517 2.5032 -3.4165

Rotational constants (GHz): 0.767, 0.464, 0.336

### C=CO[C@H](/C=C\C(F)F)C(C)=O, C8H10F2O2

22
C=CO[C@H](/C=C\C(F)F)C(C)=O
C -2.0657 -2.0280 -0.3687
C -1.9594 -0.8670 0.2757
O -0.8203 -0.1815 0.5742
C 0.3881 -0.8001 0.1905
C 1.5667 -0.0950 0.7866
C 1.6351 1.0882 1.3979
C 0.5191 2.0383 1.6902
F 0.8831 2.8174 2.7443
F 0.3417 2.8805 0.6277
C 0.6006 -0.7831 -1.3358
C 0.0378 0.3865 -2.0863
O 1.2479 -1.6675 -1.8453
H -3.0531 -2.4340 -0.5160
H -1.2269 -2.5859 -0.7544
H -2.8212 -0.3278 0.6397
H 0.3968 -1.8462 0.5072
H 2.4926 -0.6335 0.6265
H 2.6046 1.4492 1.7159
H -0.4342 1.5791 1.9151
H 0.4197 0.3758 -3.1019
H -1.0498 0.3162 -2.0995
H 0.2968 1.3184 -1.5838

Rotational constants (GHz): 1.428, 0.579, 0.514

### C=CO[C@H](/C=C/C(F)F)OC(F)(F)F, C7H7F5O2

21
C=CO[C@H](/C=C/C(F)F)OC(F)(F)F
C 2.9618 1.5987 -1.7958
C 1.7358 1.4159 -1.3272
O 1.4550 0.3754 -0.4717
C 0.1114 0.1393 -0.2553
C -0.0083 -0.8392 0.8614
C -0.7816 -0.6260 1.9193
C -0.8964 -1.6184 3.0208
F -2.1898 -2.0123 3.1552
F -0.5392 -1.0442 4.1996
O -0.4239 -0.4513 -1.4629
C -1.6162 0.0118 -1.8638
F -2.5637 -0.1339 -0.9324
F -1.5798 1.3193 -2.1628
F -1.9794 -0.6494 -2.9429
H 3.7634 0.9214 -1.5452
H 3.1614 2.4411 -2.4367
H 0.9002 2.0623 -1.5640
H -0.4324 1.0642 -0.0495
H 0.5753 -1.7452 0.7520
H -1.3718 0.2754 2.0304
H -0.2819 -2.5048 2.8715

Rotational constants (GHz): 0.820, 0.374, 0.276

### C=CO[C@H](/C=C\C(F)F)OC(F)(F)F, C7H7F5O2

21
C=CO[C@H](/C=C\C(F)F)OC(F)(F)F
C 2.0360 -2.8356 -1.3721
C 1.5725 -1.6748 -0.9311
O 0.2418 -1.5162 -0.6218
C -0.1237 -0.2360 -0.2543
C -1.5199 -0.3021 0.2693
C -1.9923 0.2820 1.3674
C -1.2384 1.1388 2.3355
F -1.8430 1.0648 3.5489
F 0.0440 0.7147 2.5032
O -0.1380 0.5743 -1.4624
C 0.3932 1.7951 -1.3406
F 1.7006 1.7611 -1.0486
F -0.1872 2.5129 -0.3648
F 0.2394 2.4401 -2.4785
H 3.0867 -2.9331 -1.5888
H 1.3841 -3.6832 -1.5149
H 2.1925 -0.8002 -0.7840
H 0.5871 0.1994 0.4431
H -2.1921 -0.8737 -0.3570
H -3.0425 0.1834 1.6061
H -1.2008 2.1882 2.0455

Rotational constants (GHz): 0.772, 0.494, 0.359